**Calculated conformers (gas phase, atoms numbered as in the SMILES, hydrogens last, ±0.1 kcal/mol)**

CC[Si@@](C)(CNc1ccnnc1)c1c[nH]c(C(F)(F)F)c1

| conformer | shape | energy above the lowest (kcal/mol) |
| --- | --- | --- |
| 1 | C1-C2-Si3-C4 57°; C2-Si3-C5-N6 163°; Si3-C5-N6-C7 179°; C5-N6-C7-C8 -14°; C2-Si3-C13-C14 129° | 0.00 |
| 2 | C1-C2-Si3-C4 56°; C2-Si3-C5-N6 164°; Si3-C5-N6-C7 -178°; C5-N6-C7-C8 -13°; C2-Si3-C13-C14 120° | 0.02 |
| 3 | C1-C2-Si3-C4 -171°; C2-Si3-C5-N6 77°; Si3-C5-N6-C7 177°; C5-N6-C7-C8 13°; C2-Si3-C13-C14 14° | 0.37 |
| 4 | C1-C2-Si3-C4 58°; C2-Si3-C5-N6 60°; Si3-C5-N6-C7 77°; C5-N6-C7-C8 23°; C2-Si3-C13-C14 -34° | 0.58 |
| 5 | C1-C2-Si3-C4 173°; C2-Si3-C5-N6 167°; Si3-C5-N6-C7 -178°; C5-N6-C7-C8 167°; C2-Si3-C13-C14 111° | 0.83 |

CC[Si@@](C)(COC)[C@@H]1C[C@@H](S(=O)(=O)Nc2nnns2)SO1

| conformer | shape | energy above the lowest (kcal/mol) |
| --- | --- | --- |
| 1 | C1-C2-Si3-C4 -58°; C2-Si3-C5-O6 68°; Si3-C5-O6-C7 -173°; C2-Si3-C8-C9 -164°; C9-C10-S11-O12 171° | 0.00 |
| 2 | C1-C2-Si3-C4 64°; C2-Si3-C5-O6 55°; Si3-C5-O6-C7 179°; C2-Si3-C8-C9 -55°; C9-C10-S11-O12 -81° | 5.44 |
| 3 | C1-C2-Si3-C4 63°; C2-Si3-C5-O6 -159°; Si3-C5-O6-C7 -178°; C2-Si3-C8-C9 -54°; C9-C10-S11-O12 -84° | 5.68 |
| 4 | C1-C2-Si3-C4 -178°; C2-Si3-C5-O6 49°; Si3-C5-O6-C7 84°; C2-Si3-C8-C9 66°; C9-C10-S11-O12 -83° | 7.02 |
| 5 | C1-C2-Si3-C4 173°; C2-Si3-C5-O6 -59°; Si3-C5-O6-C7 -95°; C2-Si3-C8-C9 174°; C9-C10-S11-O12 54° | 9.24 |

CC[Si@@](C)(COC)[C@@H]1C[C@H](S(=O)(=O)Nc2nnns2)SO1

| conformer | shape | energy above the lowest (kcal/mol) |
| --- | --- | --- |
| 1 | C1-C2-Si3-C4 -70°; C2-Si3-C5-O6 47°; Si3-C5-O6-C7 -179°; C2-Si3-C8-C9 65°; C9-C10-S11-O12 179° | 0.00 |
| 2 | C1-C2-Si3-C4 46°; C2-Si3-C5-O6 170°; Si3-C5-O6-C7 176°; C2-Si3-C8-C9 173°; C9-C10-S11-O12 75° | 0.79 |
| 3 | C1-C2-Si3-C4 -50°; C2-Si3-C5-O6 -59°; Si3-C5-O6-C7 -179°; C2-Si3-C8-C9 -173°; C9-C10-S11-O12 76° | 2.37 |
| 4 | C1-C2-Si3-C4 62°; C2-Si3-C5-O6 70°; Si3-C5-O6-C7 -180°; C2-Si3-C8-C9 -165°; C9-C10-S11-O12 -59° | 3.68 |
| 5 | C1-C2-Si3-C4 -55°; C2-Si3-C5-O6 -68°; Si3-C5-O6-C7 180°; C2-Si3-C8-C9 63°; C9-C10-S11-O12 74° | 4.86 |

CC[Si@@](C)(COC)[C@H]1C[C@@H](S(=O)(=O)Nc2nnns2)SO1

| conformer | shape | energy above the lowest (kcal/mol) |
| --- | --- | --- |
| 1 | C1-C2-Si3-C4 179°; C2-Si3-C5-O6 179°; Si3-C5-O6-C7 165°; C2-Si3-C8-C9 170°; C9-C10-S11-O12 -51°; hydrogen bond N14-H···O6 1.77 Å | 0.00 |
| 2 | C1-C2-Si3-C4 64°; C2-Si3-C5-O6 -176°; Si3-C5-O6-C7 170°; C2-Si3-C8-C9 -177°; C9-C10-S11-O12 176° | 5.29 |
| 3 | C1-C2-Si3-C4 43°; C2-Si3-C5-O6 62°; Si3-C5-O6-C7 -91°; C2-Si3-C8-C9 -65°; C9-C10-S11-O12 -46° | 7.28 |
| 4 | C1-C2-Si3-C4 -50°; C2-Si3-C5-O6 63°; Si3-C5-O6-C7 -178°; C2-Si3-C8-C9 -48°; C9-C10-S11-O12 -174° | 9.10 |
| 5 | C1-C2-Si3-C4 -147°; C2-Si3-C5-O6 72°; Si3-C5-O6-C7 -176°; C2-Si3-C8-C9 -49°; C9-C10-S11-O12 -174° | 12.43 |

CC[Si@@](C)(COC)C[P@](C)c1nncc2csnc12

| conformer | shape | energy above the lowest (kcal/mol) |
| --- | --- | --- |
| 1 | C1-C2-Si3-C4 -163°; C2-Si3-C5-O6 -180°; Si3-C5-O6-C7 -177°; C2-Si3-C8-P9 -57°; Si3-C8-P9-C10 -169° | 0.00 |
| 2 | C1-C2-Si3-C4 -177°; C2-Si3-C5-O6 -54°; Si3-C5-O6-C7 -179°; C2-Si3-C8-P9 70°; Si3-C8-P9-C10 -169° | 0.44 |
| 3 | C1-C2-Si3-C4 65°; C2-Si3-C5-O6 -170°; Si3-C5-O6-C7 -168°; C2-Si3-C8-P9 -147°; Si3-C8-P9-C10 -75° | 0.46 |
| 4 | C1-C2-Si3-C4 -53°; C2-Si3-C5-O6 -64°; Si3-C5-O6-C7 -177°; C2-Si3-C8-P9 173°; Si3-C8-P9-C10 -92° | 1.00 |
| 5 | C1-C2-Si3-C4 -66°; C2-Si3-C5-O6 52°; Si3-C5-O6-C7 178°; C2-Si3-C8-P9 57°; Si3-C8-P9-C10 -87° | 1.05 |